Electron affinities of radicals (computed, gas phase, 298.15 K, machine-learned potential, ±0.5 kcal/mol)

| radical | anion | electron affinity (kcal/mol) |
| --- | --- | --- |
| C[Si](C)(C)C=NC(=O)[CH]c1ccco1 | C[Si](C)(C)C=NC(=O)[CH-]c1ccco1 | 50.2 |
| C[Si](C)(C)[CH]C(=O)N=CCl | C[Si](C)(C)[CH-]C(=O)N=CCl | 62.1 |
| C[Si](C)(C)CC(=O)N=C[O] | C[Si](C)(C)CC(=O)N=C[O-] | 83.7 |